## Enthalpies of isomers (calculated, gas phase, 298.15 K)

### C4H7ClO2 (±1.4 kJ/mol)

isomer	ΔH relative to the lowest isomer listed (kJ/mol)
C[C@@H](Cl)CC(=O)O	0
CC(=O)[C@@H](Cl)CO	89
O=CC[C@@H](Cl)CO	110
O=C[C@@H](CO)CCl	121

### C7H16NO2PS (±2 kJ/mol)

isomer	ΔH relative to the lowest isomer listed (kJ/mol)
CP(C)[C@@H]1CC[C@@H](S(N)(=O)=O)C1	0
CN(CP(C)C)C(=O)C[S@@](C)=O	72

### C9H18O2Si (±0.9 kJ/mol)

isomer	ΔH relative to the lowest isomer listed (kJ/mol)
C=CO[C@@H](/C=C/[Si](C)(C)C)OC	0
C=CO[C@@H](/C=C\[Si](C)(C)C)OC	6

### C6H10N2O3 (±0.9 kJ/mol)

isomer	ΔH relative to the lowest isomer listed (kJ/mol)
COC[C@@H]1NC(=O)[C@@H]1C(N)=O	0
COC[C@@H]1NC(=O)[C@H]1C(N)=O	1

### C12H15NO (±1 kJ/mol)

isomer	ΔH relative to the lowest isomer listed (kJ/mol)
CO/C=C(\c1ccc(N)cc1)C1CC1	0
CO/C=C(/c1ccc(N)cc1)C1CC1	2

### C11H14N6 (±1.1 kJ/mol)

isomer	ΔH relative to the lowest isomer listed (kJ/mol)
CNc1ccc(/C=N/c2nc[nH]n2)cc1CN	0
CNc1ccc(/C=N\c2nc[nH]n2)cc1CN	31

### C8H12O2S (±2 kJ/mol)

isomer	ΔH relative to the lowest isomer listed (kJ/mol)
C=C[C@@H](C)S/C=C/C(=O)OC	0
C=C[C@@H](CC(C)=O)S/C=C\O	23
C=C[C@@H](O)S/C=C\CC(C)=O	46
C=CC/C=C/C(=C)S(C)(=O)=O	108
C=C[C@@H](C=O)S/C=C/COC	133
C=C[C@@H](S/C=C/CO)[C@H]1CO1	181

### C5H10N2O2 (±0.8 kJ/mol)

isomer	ΔH relative to the lowest isomer listed (kJ/mol)
CC(=O)O/N=C/N(C)C	0
CC(=O)O/N=C\N(C)C	13